## Heats of reaction (computed, isolated molecules, 298.15 K, from a machine-learned potential, ±0.9 kcal/mol)

reaction: type; reaction enthalpy (kcal/mol); ΔG (kcal/mol)
CC(C)N1CCN(Cc2cccc(Cl)c2)CC1 + hydrogen chloride, Cl → CC(C)N1CCN(Cc2ccccc2)CC1 + chlorine, ClCl: reverse of the chlorination of the aromatic ring; 34.8; 34.2
CC(C)N1CCN(C)CC1 + toluene, Cc1ccccc1 → CC(C)N1CCN(Cc2ccccc2)CC1 + methane, C: reverse of the exchange of groups with methane; 0.7; 4.1
CC(CCl)N1CCN(Cc2ccccc2)CC1 + hydrogen chloride, Cl → CC(C)N1CCN(Cc2ccccc2)CC1 + chlorine, ClCl: reverse of the chlorination of a saturated carbon; 33.4; 32.9
CC(C)N1CCN(Cc2ccc(Cl)cc2)CC1 + hydrogen chloride, Cl → CC(C)N1CCN(Cc2ccccc2)CC1 + chlorine, ClCl: reverse of the chlorination of the aromatic ring; 34.7; 34.2